# Isomers, computed (gas phase, 298.15 K)

## C6H12ClN (±1.5 kJ/mol)

| isomer | relative enthalpy (kJ/mol) |
| --- | --- |
| CC(C)C/N=C/CCl | 0.0 |
| CN(C)C/C=C/CCl | 61.7 |
| N[C@@H](CCl)CC1CC1 | 33.2 |
| CC(C)C/C=N/CCl | 2.2 |
| C=C[C@@H](Cl)CCCN | 16.9 |

## C11H14N2O (±3 kJ/mol)

| isomer | relative enthalpy (kJ/mol) |
| --- | --- |
| COc1c[nH]c2cc(N(C)C)ccc12 | 50.8 |
| CN(C)c1ccc2c(CO)c[nH]c2c1 | 0.0 |

## C10H8ClN (±0.9 kJ/mol)

| isomer | relative enthalpy (kJ/mol) |
| --- | --- |
| N#C/C=C\Cc1ccc(Cl)cc1 | 0.0 |
| N#C/C=C/Cc1ccc(Cl)cc1 | 0.6 |

## C12H19N3O (±1.1 kJ/mol)

| isomer | relative enthalpy (kJ/mol) |
| --- | --- |
| C#C[C@@H]1CC[C@H](C(=O)[C@@H]2CCNCN2)NC1 | 11.4 |
| C#C[C@@H]1CC[C@@H](C(=O)[C@@H]2CCNCN2)NC1 | 15.3 |
| C#C[C@@H]1CC[C@H](C(=O)[C@H]2CCNCN2)NC1 | 0.0 |

## C10H11NO4 (±3 kJ/mol)

| isomer | relative enthalpy (kJ/mol) |
| --- | --- |
| COC(=O)N(OC=O)c1ccccc1C | 187.8 |
| CO/C=C\OCc1ccc([N+](=O)[O-])cc1 | 484.0 |
| CC(=O)OCCc1cccc([N+](=O)[O-])c1 | 281.3 |
| COc1ccc(N(C(C)=O)C(=O)O)cc1 | 0.0 |

## C8H11NO (±0.8 kJ/mol)

| isomer | relative enthalpy (kJ/mol) |
| --- | --- |
| C#CCC(=O)/C=C/CCN | 0.0 |
| C#CCC(=O)/C=C\CCN | 7.4 |

## C11H22BNO3S (±1.1 kJ/mol)

| isomer | relative enthalpy (kJ/mol) |
| --- | --- |
| CN[C@@]12CCCCO[C@]1(B(O)O)CS[C@H](C)C2 | 2.0 |
| CN[C@@]12CCCCO[C@]1(B(O)O)CS[C@@H](C)C2 | 5.4 |
| CN[C@@]12CCCCO[C@@]1(B(O)O)CS[C@@H](C)C2 | 27.3 |
| CN[C@@]12CCCCO[C@@]1(B(O)O)CS[C@H](C)C2 | 0.0 |

## C9H14O2S (±0.9 kJ/mol)

| isomer | relative enthalpy (kJ/mol) |
| --- | --- |
| C=C[C@@H](CCO)S/C=C\[C@@H]1CO1 | 5.3 |
| C=C[C@@H](CCO)S/C=C/[C@H]1CO1 | 2.5 |
| C=C[C@@H](CCO)S/C=C/[C@@H]1CO1 | 3.5 |
| C=C[C@@H](CCO)S/C=C\[C@H]1CO1 | 0.0 |